Calculated conformers (gas phase, atoms numbered as in the SMILES, hydrogens last, from a machine-learned potential, ±0.4 kJ/mol):

CN(c1c[nH]cn1)[C@@H]1C[C@@H](/C=N/O)[C@H]2COC[C@@H]21:

| conformer | shape | energy above the lowest (kJ/mol) |
| --- | --- | --- |
| 1 | C1-N2-C3-C4 9°; C1-N2-C8-C9 -8°; C9-C10-C11-N12 -121°; C11-N12-O13-H30 180° | 0.00 |
| 2 | C1-N2-C3-C4 9°; C1-N2-C8-C9 -8°; C9-C10-C11-N12 10°; C11-N12-O13-H30 180° | 0.05 |
| 3 | C1-N2-C3-C4 -155°; C1-N2-C8-C9 -17°; C9-C10-C11-N12 11°; C11-N12-O13-H30 179° | 0.54 |
| 4 | C1-N2-C3-C4 159°; C1-N2-C8-C9 49°; C9-C10-C11-N12 -122°; C11-N12-O13-H30 -180° | 3.00 |
| 5 | C1-N2-C3-C4 89°; C1-N2-C8-C9 -62°; C9-C10-C11-N12 6°; C11-N12-O13-H30 -180° | 3.36 |

CN(c1c[nH]cn1)[C@@H]1C[C@@H](/C=N\O)[C@H]2COC[C@@H]21:

| conformer | shape | energy above the lowest (kJ/mol) |
| --- | --- | --- |
| 1 | C1-N2-C3-C4 8°; C1-N2-C8-C9 -6°; C9-C10-C11-N12 -167°; C11-N12-O13-H30 179° | 0.00 |
| 2 | C1-N2-C3-C4 -106°; C1-N2-C8-C9 -166°; C9-C10-C11-N12 -164°; C11-N12-O13-H30 179° | 2.23 |
| 3 | C1-N2-C3-C4 9°; C1-N2-C8-C9 -8°; C9-C10-C11-N12 -121°; C11-N12-O13-H30 180° | 3.03 |

CN(c1c[nH]cn1)[C@@H]1C[C@@H](/C=N\O)[C@H]2COC[C@H]21:

| conformer | shape | energy above the lowest (kJ/mol) |
| --- | --- | --- |
| 1 | C1-N2-C3-C4 107°; C1-N2-C8-C9 -67°; C9-C10-C11-N12 -172°; C11-N12-O13-H30 178° | 0.00 |
| 2 | C1-N2-C3-C4 8°; C1-N2-C8-C9 -147°; C9-C10-C11-N12 -154°; C11-N12-O13-H30 178° | 0.72 |
| 3 | C1-N2-C3-C4 153°; C1-N2-C8-C9 50°; C9-C10-C11-N12 -169°; C11-N12-O13-H30 178° | 1.93 |
| 4 | C1-N2-C3-C4 -150°; C1-N2-C8-C9 60°; C9-C10-C11-N12 -167°; C11-N12-O13-H30 178° | 2.78 |
| 5 | C1-N2-C3-C4 8°; C1-N2-C8-C9 -157°; C9-C10-C11-N12 -171°; C11-N12-O13-H30 178° | 4.54 |

O=C(Nc1cc[nH]c1)c1cccc2ccccc12:

| conformer | shape | energy above the lowest (kJ/mol) |
| --- | --- | --- |
| 1 | O1-C2-N3-C4 1°; C2-N3-C4-C5 -178°; O1-C2-C9-C10 -133° | 0.00 |
| 2 | O1-C2-N3-C4 2°; C2-N3-C4-C5 179°; O1-C2-C9-C10 46° | 2.95 |
| 3 | O1-C2-N3-C4 1°; C2-N3-C4-C5 5°; O1-C2-C9-C10 -131° | 8.63 |
| 4 | O1-C2-N3-C4 -2°; C2-N3-C4-C5 -7°; O1-C2-C9-C10 -49° | 11.51 |
| 5 | O1-C2-N3-C4 170°; C2-N3-C4-C5 140°; O1-C2-C9-C10 -56° | 14.56 |

N#CN1CCO[C@@H](S)C1:

| conformer | shape | energy above the lowest (kJ/mol) |
| --- | --- | --- |
| 1 | O6-C7-S8-H15 90° | 0.00 |
| 2 | O6-C7-S8-H15 -71° | 1.85 |
| 3 | O6-C7-S8-H15 66° | 2.42 |
| 4 | O6-C7-S8-H15 66° | 3.03 |
| 5 | O6-C7-S8-H15 -72° | 5.16 |

NS(=O)(=O)[C@@]12CCCC[C@@H]1CSC2:

| conformer | shape | energy above the lowest (kJ/mol) |
| --- | --- | --- |
| 1 | H14-N1-S2-O3 -131°; N1-S2-C5-C6 65°; S2 on C5 axial; C13 on C5 equatorial; C11 on C10 axial | 0.00 |
| 2 | H14-N1-S2-O3 -126°; N1-S2-C5-C6 179°; S2 on C5 axial; C13 on C5 equatorial; C11 on C10 axial | 0.52 |
| 3 | H14-N1-S2-O3 134°; N1-S2-C5-C6 55°; S2 on C5 equatorial; C13 on C5 axial; C11 on C10 equatorial | 1.73 |
| 4 | H14-N1-S2-O3 -167°; N1-S2-C5-C6 175°; S2 on C5 equatorial; C13 on C5 axial; C11 on C10 equatorial | 3.59 |
| 5 | H14-N1-S2-O3 -5°; N1-S2-C5-C6 -64°; S2 on C5 equatorial; C13 on C5 axial; C11 on C10 equatorial | 4.16 |